## Skateboard cut from potassium bromide, K24Br24, computed

Root-mean-square spreads of the atoms along three axes (Å): as cut 5.9 × 4.3 × 2.4, relaxed 4.9 × 3.2 × 2.7

Energy released: 11.2 eV, ±2%

As cut (Å):
Br -9.62 -3.20 -3.18
Br -9.58 -0.00 -0.01
K -9.60 -0.02 3.24
K -9.60 3.21 0.01
Br -9.63 3.23 3.18
Br -6.40 -6.38 -3.20
K -6.42 -6.36 0.01
K -6.44 -3.20 -3.19
Br -6.40 -3.18 0.01
Br -6.38 0.04 -3.19
K -6.39 0.00 0.02
Br -6.39 -0.02 3.20
K -6.41 3.21 -3.19
Br -6.41 3.22 0.01
K -6.36 3.19 3.20
Br -6.36 6.42 -3.20
K -6.46 6.43 -0.03
K -6.42 9.63 -3.19
Br -6.41 9.59 -0.01
Br -3.22 -0.00 -0.00
K -3.21 0.01 3.18
K -3.20 3.17 0.02
Br -3.20 3.21 3.22
K -0.00 0.01 -0.03
Br -0.01 0.01 3.20
Br 0.01 3.18 0.01
K -0.03 3.16 3.21
K 3.20 -6.43 -3.20
Br 3.20 -3.18 -3.20
Br 3.22 -0.01 -0.00
K 3.21 0.02 3.23
K 3.19 3.16 -0.01
Br 3.17 3.23 3.20
K 3.22 6.38 -3.22
Br 6.44 -6.41 -3.19
K 6.42 -6.39 0.01
K 6.36 -3.17 -3.18
Br 6.40 -3.26 -0.04
Br 6.39 0.02 -3.20
K 6.41 -0.01 0.03
Br 6.40 0.01 3.20
K 6.42 3.22 -3.20
Br 6.36 3.19 0.06
K 6.42 3.20 3.19
Br 6.37 6.40 -3.18
K 6.41 6.42 0.01
K 6.41 9.58 -3.20
Br 6.38 9.57 -0.02

Relaxed (Å):
Br -5.69 -1.40 -2.53
Br -8.18 1.19 -0.34
K -9.10 1.33 2.62
K -8.41 4.34 -0.52
Br -8.91 4.38 2.60
Br -2.36 -4.41 -3.48
K -4.77 -4.29 -1.59
K -2.60 -1.48 -2.25
Br -3.26 -2.73 0.78
Br -1.73 4.58 -2.59
K -5.76 -0.69 0.53
Br -6.18 0.54 3.42
K -5.59 1.94 -2.11
Br -5.30 4.60 -0.06
K -5.83 3.75 2.99
Br -7.23 4.29 -3.56
K -4.53 6.12 -2.81
K -7.51 6.31 -5.83
Br -5.39 8.17 -4.96
Br -2.80 1.02 -0.26
K -3.04 0.22 3.03
K -2.27 4.13 0.54
Br -2.74 3.36 3.60
K -0.14 -1.65 0.86
Br -0.03 -0.40 3.79
Br 0.85 3.53 0.73
K 0.31 2.73 3.77
K 0.46 -3.61 -4.36
Br 0.54 -1.17 -2.32
Br 3.01 -1.31 0.98
K 3.18 -0.50 4.03
K 3.58 1.80 0.35
Br 3.48 2.71 3.71
K -0.03 1.96 -2.01
Br 3.48 -3.52 -4.91
K 5.77 -5.21 -3.91
K 3.81 -1.74 -2.17
Br 5.74 -4.18 -1.12
Br 6.09 0.33 -1.19
K 6.19 -1.97 1.01
Br 6.33 -0.65 3.85
K 5.99 3.22 -2.28
Br 5.91 4.14 0.69
K 6.57 2.34 3.15
Br 2.91 3.04 -2.65
K 3.28 5.49 1.85
K 1.21 5.69 -1.87
Br 2.17 7.74 0.16